Reaction thermochemistry (calculated, isolated molecules, 298.15 K, machine-learned potential, ±0.04 eV):

{"reaction": "CC(C)(C)c1ccc(N)cn1 + O[N+](=O)[O-] (nitric acid) → CC(C)(C)c1cc([N+](=O)[O-])c(N)cn1 + O (water)", "heat_of_reaction_ev": -1.358, "gibbs_energy_of_reaction_ev": -1.281, "log10_k": 21.6}
{"reaction": "CC(C)(C)c1ccc(N)cn1 + O[N+](=O)[O-] (nitric acid) → CC(C)(C)c1ccc(N)c([N+](=O)[O-])n1 + O (water)", "heat_of_reaction_ev": -1.380, "gibbs_energy_of_reaction_ev": -1.300, "log10_k": 22.0}
{"reaction": "CC(C)(C)c1ccc(S(C)(=O)=O)nc1 + O[N+](=O)[O-] (nitric acid) → CC(C)(C)c1cnc(S(C)(=O)=O)cc1[N+](=O)[O-] + O (water)", "heat_of_reaction_ev": -0.883, "gibbs_energy_of_reaction_ev": -0.814, "log10_k": 13.8}
{"reaction": "CC(C)(C)c1ccc(S(C)(=O)=O)nc1 + ClCl (chlorine) → CC(C)(C)c1ccc(S(=O)(=O)CCl)nc1 + Cl (hydrogen chloride)", "heat_of_reaction_ev": -1.017, "gibbs_energy_of_reaction_ev": -0.980, "log10_k": 16.6}